Bond lengths and angles, computed (isolated molecules, atoms numbered as in the SMILES, hydrogens last)

**CCOc1nc(Cl)nc2nc(NC(=O)c3c[nH]c(F)n3)nc(Br)c12**

bond,length (Å)
C1-C2,1.506
C2-O3,1.445
O3-C4,1.318
C4:N5,1.312
N5:C6,1.346
C6-Cl7,1.724
C6:N8,1.297
N8:C9,1.361
C9:N10,1.341
N10:C11,1.319
C11-N12,1.373
N12-C13,1.387
C13=O14,1.207
C13-C15,1.477
C15:C16,1.364
C16:N17,1.378
N17:C18,1.353
C18-F19,1.311
C18:N20,1.288
C11:N21,1.350
N21:C22,1.302
C22-Br23,1.885
C22:C24,1.417
C24:C4,1.431
C24:C9,1.419
N20:C15,1.390

angle,value (degrees)
C1-C2-O3,106.3
C2-O3-C4,117.2
O3-C4-N5,119.2
O3-C4-C24,118.7
N5-C4-C24,122.1
C4-N5-C6,116.0
N5-C6-Cl7,114.0
N5-C6-N8,129.6
Cl7-C6-N8,116.4
C6-N8-C9,115.2
N8-C9-N10,116.0
N8-C9-C24,121.8
N10-C9-C24,122.2
C9-N10-C11,116.1

**CCOc1nc(F)n[nH]1**

bond,length (Å)
C1-C2,1.505
C2-O3,1.444
O3-C4,1.321
C4:N5,1.318
N5:C6,1.352
C6-F7,1.310
C6:N8,1.304
N8:N9,1.373
N9:C4,1.339

angle,value (degrees)
C1-C2-O3,107.0
C2-O3-C4,114.5
O3-C4-N5,128.1
O3-C4-N9,120.7
N5-C4-N9,111.2
C4-N5-C6,100.7
N5-C6-F7,120.6
N5-C6-N8,118.2
F7-C6-N8,121.2
C6-N8-N9,100.2
N8-N9-C4,109.7

**CCOc1nc(N)c(OC)c(C(=O)O)n1**

bond,length (Å)
C1-C2,1.507
C2-O3,1.435
O3-C4,1.333
C4:N5,1.332
N5:C6,1.330
C6-N7,1.351
C6:C8,1.417
C8-O9,1.362
O9-C10,1.433
C8:C11,1.378
C11-C12,1.509
C12=O13,1.201
C12-O14,1.332
C11:N15,1.348
N15:C4,1.322

angle,value (degrees)
C1-C2-O3,106.6
C2-O3-C4,117.3
O3-C4-N5,118.8
O3-C4-N15,114.3
N5-C4-N15,126.9
C4-N5-C6,116.2
N5-C6-N7,118.6
N5-C6-C8,122.3
N7-C6-C8,119.0
C6-C8-O9,117.0
C6-C8-C11,115.8
O9-C8-C11,127.1
C8-O9-C10,114.4
C8-C11-C12,124.2